Calculated proton affinities (gas phase, 298.15 K, ±2 kJ/mol)

**O=[N+]([O-])CC#CCO**

| ion formed | atom | proton affinity (kJ/mol) |
| --- | --- | --- |
| O=[N+]([O-])CC#CC[OH2+] | O | 779.5 |

**O=[N+]([O-])CC#Cc1ccncc1**

| ion formed | atom | proton affinity (kJ/mol) |
| --- | --- | --- |
| O=[N+]([O-])CC#Cc1cc[nH+]cc1 | N | 920.2 |